Bond dissociation enthalpies of ONCN(O)C1CC1 (calculated, gas phase, 298.15 K, ±0.02 eV)

bond  radicals formed                           bond dissociation enthalpy (eV)
N-O   ONC[N]C1CC1 + hydroxyl radical ([OH])     2.564
N-O   hydroxyl radical ([OH]) + [NH]CN(O)C1CC1  2.773
C-N   [CH2]NO + O[N]C1CC1                       2.830
C-N   [NH]O + [CH2]N(O)C1CC1                    2.964
O-H   [O]NCN(O)C1CC1 + hydrogen atom ([H])      3.278
O-H   [O]N(CNO)C1CC1 + hydrogen atom ([H])      3.306
C-N   O[N]CNO + [CH]1CC1                        3.467
N-H   O[N]CN(O)C1CC1 + hydrogen atom ([H])      3.630
C-H   ON[CH]N(O)C1CC1 + hydrogen atom ([H])     4.162
C-H   ONCN(O)[C]1CC1 + hydrogen atom ([H])      4.466
C-H   ONCN(O)C1[CH]C1 + hydrogen atom ([H])     4.770